Electron affinities of radicals (calculated, isolated molecules, 298.15 K, ±0.5 kcal/mol)

radical,anion,electron affinity (kcal/mol)
CCOC1(NC)CC[N]C1,CCOC1(NC)CC[N-]C1,20.5
CCOC1([N]C)CCNC1,CCOC1([N-]C)CCNC1,32.2
[CH2]C(=O)Oc1cc(CC)cc(C2CC2)c1,[CH2-]C(=O)Oc1cc(CC)cc(C2CC2)c1,49.7
[S]CC=Cc1ccco1,[S-]CC=Cc1ccco1,52.6
CN(C)c1cccc(C(=O)[CH]C#N)c1,CN(C)c1cccc(C(=O)[CH-]C#N)c1,67.4